# Geometry (computed, isolated molecules, Å, at the energy minimum)

## CN(C)c1ccnnc1NC(=O)c1ccccc1, C13H14N4O

32
C13H14N4O
H -0.5151 0.5067 4.0679
H -0.1342 2.2354 3.8899
C -0.6251 1.3740 3.4206
N 3.7075 -0.5901 1.7214
H -3.0758 -2.8188 -3.5722
C 1.9657 0.3398 3.0871
C -1.8139 -1.3398 -4.4844
N 2.8771 -0.5380 0.6839
C -0.2954 -0.7596 -0.5269
O -0.9378 -1.1131 0.4408
C 1.6447 -0.0688 0.7960
C -0.3124 -0.1817 -2.9997
C -2.3036 -2.0802 -3.4118
H 1.5652 -0.2828 -1.2021
N 0.9381 -0.1477 -0.4226
H -0.4496 0.1974 -5.1047
H -0.1112 1.8022 0.1336
H -1.7025 1.7081 0.8983
H -2.1706 -2.4287 -1.2871
C -1.8007 -1.8714 -2.1355
C 3.2301 -0.1989 2.8967
H 3.9168 -0.2939 3.7262
H -1.6862 1.5951 3.3270
H -2.2075 -1.5013 -5.4779
H 0.4409 0.5787 -2.8452
C 1.1142 0.4923 1.9932
H 1.6808 0.6864 4.0677
C -0.8226 -0.3878 -4.2766
C -0.7961 -0.9276 -1.9245
H -0.5601 2.9895 1.3553
N -0.1107 1.0856 2.1032
C -0.6502 1.9388 1.0627

Rotational constants (GHz): 0.896, 0.239, 0.211

## CN(C)c1ccoc1/C=N\c1ccc2c(c1)CSCN2, C15H17N3OS

37
C15H17N3OS
H 3.2259 0.8204 -1.8824
C 2.3065 1.0765 -1.3525
H 2.2261 1.3929 -4.0082
C 0.3469 -0.1276 -2.4536
H 1.9615 -0.8677 0.4278
C 0.2735 -2.5053 1.9560
C 1.2863 1.8037 -3.6382
H 0.9426 2.5631 -4.3345
N 0.3039 0.7597 -3.5479
C -0.4154 0.0283 2.1715
H -2.2432 2.0699 1.6555
S 1.6684 2.6161 -2.0542
H 1.2578 0.5705 4.9618
H -2.8554 -0.4823 0.0032
N -1.2502 0.2715 1.0900
C -1.5906 1.6614 0.8712
C 0.2762 -1.9497 -0.3173
C -0.0203 0.9695 3.1792
H -1.3568 -2.8661 -1.3590
H -2.1075 1.7424 -0.0829
C -0.6289 -2.0668 -1.3732
C -2.3999 -0.6124 0.9831
O 0.8773 -1.0065 3.6928
H -0.2943 2.0068 3.2475
H 0.3832 -3.2871 2.7045
H -0.6329 1.0881 -3.7203
H -3.1478 -0.3956 1.7572
C 1.2424 -0.9527 -0.3773
C 0.7543 0.2839 4.0566
H -1.2997 -1.2492 -3.2348
C -0.5977 -1.1589 -2.4154
H 2.5646 1.2760 -0.3139
C 1.2890 -0.0310 -1.4217
N 0.2363 -2.8900 0.7324
H -2.0902 -1.6490 1.0774
C 0.1923 -1.1635 2.5077
H -0.6844 2.2610 0.8124

Rotational constants (GHz): 0.525, 0.243, 0.214

## CN(C)c1ccoc1N(C)C1(P(C)C)CCCCC1, C15H27N2OP

46
C15H27N2OP
H -2.9238 1.0375 -1.0420
H -4.2072 1.1523 0.1757
C 0.4372 -0.4895 2.8372
H -1.2828 2.4742 -1.4466
C -0.2150 -0.2254 -1.5090
H -2.1642 -1.4985 -0.2547
H -0.8978 1.9016 3.3448
P -2.1844 0.4829 1.2598
O -1.4168 -0.3574 -2.1901
H 1.1041 2.2788 1.0761
C -2.4957 -1.2575 0.7533
C -0.3717 0.7689 0.7531
H -0.5765 -0.6925 3.1915
H 0.1778 -3.0042 -3.2325
C 2.7959 -0.3243 -1.5562
H -2.2048 -1.7338 -3.5137
C -3.1563 1.3590 -0.0298
H 0.1338 2.0337 -2.3991
C 2.5380 -2.6783 -1.9694
H -3.5731 -1.4170 0.8140
C 0.1211 1.9885 2.9658
H 2.6764 -2.6273 -3.0589
H 0.9036 0.7504 4.5493
H 0.3354 2.9404 -0.9053
C 0.4677 -0.3904 1.3158
H 0.1644 -1.3302 0.8559
C 0.9422 0.8053 3.4604
C 0.6120 -1.2627 -1.8582
C 0.0922 2.0670 1.4396
C -0.2419 2.1534 -1.3843
H -0.5391 2.9061 1.1376
H -3.0133 2.4352 0.0624
H -2.0238 -1.9366 1.4618
H 1.9310 -3.5503 -1.7352
H 1.0577 -1.3311 3.1496
H 3.7387 -0.5283 -1.0504
N 1.9266 -1.4841 -1.4235
C -0.1417 -2.0952 -2.7554
H 1.9917 0.9471 3.1834
C -1.3436 -1.4921 -2.9183
H 3.0058 -0.0906 -2.6090
H 2.3245 0.5385 -1.0938
H 3.5146 -2.8093 -1.5078
H 0.5301 2.9233 3.3537
H 1.4993 -0.2177 0.9968
N -0.0483 0.8801 -0.6945

Rotational constants (GHz): 0.486, 0.305, 0.246

## CN(C)c1cn(C(=O)N[C@]2(C(C)(C)/C=N/O)[C@H](O)[C@H]2F)cn1, C13H20FN5O3

42
C13H20FN5O3
C 0.6690 1.9499 -1.1806
H -0.8756 -0.8060 3.9003
N 1.5636 4.0506 -2.1525
H -2.4045 0.0500 1.3893
H 2.3695 5.4955 -3.4060
O -2.0243 -0.4507 -1.3240
C -1.5487 -3.0549 2.5001
F -1.4152 -3.9524 -0.1216
H 1.0152 4.5794 -4.0890
C -2.5685 -0.9655 1.7453
H -2.3833 -3.6100 2.0821
H -1.8385 1.3511 -3.1408
H 3.3555 3.1324 -1.4816
C -0.4702 -1.7733 0.6277
C -0.3665 -0.8968 2.9426
C -0.5738 -2.9084 -0.3566
N -0.8621 -3.5477 3.4513
N -0.4457 1.1846 -1.5392
N -0.3112 2.8283 -3.0237
H 2.3240 3.8480 -0.2236
C 0.7102 2.9654 -2.1010
H 0.5870 -1.3930 3.1147
H -0.1846 0.1028 2.5501
H 1.2523 1.7551 -0.3020
C 1.9136 4.5109 -3.4858
C -1.2324 -1.6838 1.9598
C 2.6839 3.9693 -1.2444
C -0.9655 0.0097 -0.9639
C 0.6507 -2.7816 0.4837
O -1.3531 -4.8135 3.8055
H -0.5320 -2.6398 -1.4019
H 0.7977 -0.2481 0.0108
H 2.2339 -3.0034 -0.5997
H -0.7876 -5.0574 4.5413
C -0.9745 1.7681 -2.6555
H 2.6207 3.8334 -3.9810
H -3.1075 -0.9118 2.6911
N -0.1740 -0.5113 0.0153
H 3.2500 4.8961 -1.2970
H 0.7409 -3.4763 1.3105
H -3.1836 -1.4851 1.0127
O 1.8451 -2.3100 -0.0627

Rotational constants (GHz): 0.645, 0.126, 0.123